## Vibrations (computed, gas phase, harmonic)

### N#Cc1ccc(/C=C\[C@@H]2C[C@@H]2C2CCC2)cc1, C16H17N

Vibrational wavenumbers, cm⁻¹: 14, 37, 46, 67, 85, 118, 134, 154, 190, 235, 269, 290, 343, 371, 400, 410, 423, 482, 543, 549, 588, 624, 631, 658, 716, 735, 758, 777, 792, 815, 843, 854, 868, 884, 902, 917, 936, 956, 975, 981, 988, 996, 999, 1026, 1039, 1062, 1067, 1117, 1129, 1138, 1149, 1196, 1201, 1205, 1217, 1226, 1233, 1255, 1258, 1258, 1270, 1275, 1286, 1317, 1326, 1342, 1353, 1433, 1446, 1464, 1482, 1491, 1499, 1518, 1546, 1598, 1656, 1683, 2278, 3046, 3052, 3058, 3069, 3112, 3116, 3132, 3134, 3135, 3146, 3166, 3170, 3186, 3196, 3210, 3211, 3230
Zero-point energy: 179.8 kcal/mol
Entropy at 298.15 K (vibrations below 60 cm^-1 counted as 60): 525.0 J/(mol K)
Rotational constants (GHz): 0.943, 0.205, 0.189

### N#Cc1ccc(/C=C\[C@@H]2C[C@H]2C2CCC2)cc1, C16H17N

Vibrational wavenumbers, cm⁻¹: 21, 34, 52, 61, 92, 119, 127, 152, 186, 236, 258, 303, 330, 364, 407, 413, 424, 453, 529, 548, 572, 620, 631, 658, 714, 733, 760, 777, 786, 823, 855, 867, 885, 896, 902, 918, 938, 953, 968, 980, 986, 995, 1003, 1039, 1049, 1059, 1079, 1115, 1122, 1129, 1149, 1196, 1203, 1217, 1219, 1223, 1229, 1251, 1257, 1260, 1271, 1275, 1287, 1307, 1318, 1341, 1353, 1431, 1440, 1467, 1482, 1491, 1501, 1519, 1546, 1598, 1656, 1685, 2278, 3036, 3049, 3057, 3070, 3107, 3117, 3133, 3136, 3138, 3140, 3165, 3169, 3185, 3197, 3209, 3212, 3229
Zero-point energy: 179.7 kcal/mol
Entropy at 298.15 K (vibrations below 60 cm^-1 counted as 60): 526.9 J/(mol K)
Rotational constants (GHz): 0.742, 0.236, 0.188